Bonds broken and formed (computed, gas phase, 298.15 K, bond dissociation enthalpies in kJ/mol, ±2 kJ/mol)

C#CCc1ccn[nH]1 + chlorine, ClCl -> hydrogen chloride, Cl + C#CCc1[nH]ncc1Cl: ΔH -112 kJ/mol
  broken: H-C in C#CCc1ccn[nH]1 504, Cl-Cl in chlorine, ClCl 242
  formed: H-Cl in hydrogen chloride, Cl 431, C-Cl in C#CCc1[nH]ncc1Cl 427